## Calculated conformers of O=C(c1cnnc(B(O)O)c1)c1c[nH]cn1 (gas phase, atoms numbered as in the SMILES, hydrogens last, machine-learned potential, ±0.4 kJ/mol)

conformer,shape,energy above the lowest (kJ/mol)
1,O1-C2-C3-C4 -23°; N6-C7-B8-O9 -1°; C7-B8-O9-H18 0°; C7-B8-O10-H19 -180°; O1-C2-C12-C13 -6°; hydrogen bond O9-H···N6 2.22 Å,0.00
2,O1-C2-C3-C4 155°; N6-C7-B8-O9 0°; C7-B8-O9-H18 0°; C7-B8-O10-H19 -180°; O1-C2-C12-C13 -5°; hydrogen bond O9-H···N6 2.24 Å,0.88
3,O1-C2-C3-C4 -15°; N6-C7-B8-O9 180°; C7-B8-O9-H18 1°; C7-B8-O10-H19 0°; O1-C2-C12-C13 -2°; hydrogen bond O10-H···N6 2.20 Å,13.01